## Calculated conformers (gas phase, atoms numbered as in the SMILES, hydrogens last, machine-learned potential, ±0.4 kJ/mol)

### O=C(Cc1ccncc1)O/N=C\c1ccco1

conformer: shape | relative energy (kJ/mol)
1: O1-C2-C3-C4 -147°; C2-C3-C4-C5 66°; O1-C2-O10-N11 -7°; C2-O10-N11-C12 166°; N11-C12-C13-C14 -1° | 0.0
2: O1-C2-C3-C4 101°; C2-C3-C4-C5 -59°; O1-C2-O10-N11 179°; C2-O10-N11-C12 177°; N11-C12-C13-C14 -1° | 0.7
3: O1-C2-C3-C4 -103°; C2-C3-C4-C5 53°; O1-C2-O10-N11 -178°; C2-O10-N11-C12 -173°; N11-C12-C13-C14 0° | 0.8
4: O1-C2-C3-C4 1°; C2-C3-C4-C5 -80°; O1-C2-O10-N11 179°; C2-O10-N11-C12 -179°; N11-C12-C13-C14 0° | 2.8

### CC(=O)CC(O)(O)F

1: C1-C2-C4-C5 -155°; C2-C4-C5-O6 -55°; C4-C5-O6-H14 49°; C4-C5-O7-H15 166°; hydrogen bond O6-H···O3 1.90 Å | 0.0
2: C1-C2-C4-C5 149°; C2-C4-C5-O6 -69°; C4-C5-O6-H14 167°; C4-C5-O7-H15 -45°; hydrogen bond O7-H···O3 1.88 Å | 3.4
3: C1-C2-C4-C5 -48°; C2-C4-C5-O6 -169°; C4-C5-O6-H14 -71°; C4-C5-O7-H15 -165° | 22.0
4: C1-C2-C4-C5 50°; C2-C4-C5-O6 163°; C4-C5-O6-H14 66°; C4-C5-O7-H15 -179° | 29.5

### CC(C)(C)CC[C@H](Br)C=O

1: C1-C2-C5-C6 58°; C2-C5-C6-C7 180°; C5-C6-C7-Br8 -68°; C6-C7-C9-O10 -4° | 0.0
2: C1-C2-C5-C6 -59°; C2-C5-C6-C7 -179°; C5-C6-C7-Br8 -169°; C6-C7-C9-O10 5° | 0.3
3: C1-C2-C5-C6 -60°; C2-C5-C6-C7 180°; C5-C6-C7-Br8 -175°; C6-C7-C9-O10 -119° | 0.5
4: C1-C2-C5-C6 -58°; C2-C5-C6-C7 -176°; C5-C6-C7-Br8 66°; C6-C7-C9-O10 -97° | 4.8
5: C1-C2-C5-C6 174°; C2-C5-C6-C7 -94°; C5-C6-C7-Br8 -68°; C6-C7-C9-O10 -4° | 7.4

### CC(=O)[C@@H]1C=C[C@H](C2CC2)C=C1

1: C1-C2-C4-C5 62°; C6-C7-C8-C9 153° | 0.0
2: C1-C2-C4-C5 53°; C6-C7-C8-C9 35° | 4.7
3: C1-C2-C4-C5 -161°; C6-C7-C8-C9 152° | 5.2
4: C1-C2-C4-C5 -73°; C6-C7-C8-C9 -79° | 6.9
5: C1-C2-C4-C5 -159°; C6-C7-C8-C9 -76° | 9.4

### CC(=O)[C@@H]1C=C[C@@H](C2CC2)C=C1

1: C1-C2-C4-C5 49°; C6-C7-C8-C9 -152° | 0.0
2: C1-C2-C4-C5 -49°; C6-C7-C8-C9 -153° | 4.5
3: C1-C2-C4-C5 47°; C6-C7-C8-C9 154° | 5.9
4: C1-C2-C4-C5 -172°; C6-C7-C8-C9 -28° | 10.8

### CCO[C@H](C)[P@](C)[C@@H]1Cc2c[nH]cc2CC[C@H]1NC

1: C1-C2-O3-C4 -177°; C2-O3-C4-C5 -159°; O3-C4-P6-C7 -165°; C4-P6-C8-C9 -62°; C16-C17-N18-C19 -64° | 0.0
2: C1-C2-O3-C4 -71°; C2-O3-C4-C5 -132°; O3-C4-P6-C7 -177°; C4-P6-C8-C9 -67°; C16-C17-N18-C19 -164° | 0.7
3: C1-C2-O3-C4 178°; C2-O3-C4-C5 -84°; O3-C4-P6-C7 -67°; C4-P6-C8-C9 37°; C16-C17-N18-C19 -77° | 1.2
4: C1-C2-O3-C4 178°; C2-O3-C4-C5 -86°; O3-C4-P6-C7 -56°; C4-P6-C8-C9 -76°; C16-C17-N18-C19 -163° | 2.9
5: C1-C2-O3-C4 73°; C2-O3-C4-C5 -118°; O3-C4-P6-C7 53°; C4-P6-C8-C9 -75°; C16-C17-N18-C19 -62° | 5.9